# Heats of reaction, calculated (isolated molecules, 298.15 K, machine-learned potential, ±0.8 kcal/mol)

reaction: reaction enthalpy (kcal/mol)
CS(=O)c1cccc(C(=O)NCCl)c1 + O ⇌ CSc1cccc(C(=O)NCCl)c1 + OO: 50.4
CS(=O)(=O)c1cc([N+](=O)[O-])c([N+](=O)[O-])nn1 + O ⇌ CS(=O)(=O)c1ccc([N+](=O)[O-])nn1 + O[N+](=O)[O-]: 15.5
COC1CC=CCC1CNC(C)=O ⇌ COC=CCNC(C)=O + C=CC=C: 39.7
COC(=O)CCC(=O)CO + O ⇌ O=C(O)CCC(=O)CO + CO: 5.1